Distorted molecules, calculated positions (nm), relaxed positions (nm), forces (kJ/mol/nm, ±9) and work on the way back, half of force times distance (kJ/mol). Atoms in the order of the SMILES, hydrogens last

# C=C(C)[C@@H]1C[C@@H]1/C=C\OC

| atom | x (nm) | y (nm) | z (nm) | x0 (nm) | y0 (nm) | z0 (nm) | Fx (kJ/mol/nm) | Fy (kJ/mol/nm) | Fz (kJ/mol/nm) | work (kJ/mol) |
| --- | --- | --- | --- | --- | --- | --- | --- | --- | --- | --- |
| C1 | 0.1196 | -0.2865 | -0.0452 | 0.1196 | -0.2865 | -0.0452 | 1847 | -6185 | 3451 | 0.0 |
| C2 | 0.0887 | -0.1827 | -0.1030 | 0.0860 | -0.1736 | -0.1081 | -2557 | 8645 | -4836 | 55.1 |
| C3 | -0.0230 | -0.1684 | -0.2110 | -0.0230 | -0.1684 | -0.2110 | 603 | -739 | 790 | 0.0 |
| C4 | 0.1521 | -0.0433 | -0.0814 | 0.1521 | -0.0433 | -0.0814 | -134 | -1196 | 365 | 0.0 |
| C5 | 0.2190 | -0.0116 | 0.0483 | 0.2190 | -0.0116 | 0.0483 | 140 | 180 | -1 | 0.0 |
| C6 | 0.0883 | 0.0564 | 0.0144 | 0.0883 | 0.0564 | 0.0144 | -44 | -226 | -48 | 0.0 |
| C7 | -0.0333 | 0.0195 | 0.0884 | -0.0333 | 0.0195 | 0.0884 | -11 | 20 | 19 | 0.0 |
| C8 | -0.1325 | 0.1043 | 0.1163 | -0.1325 | 0.1043 | 0.1163 | -10 | -23 | 5 | 0.0 |
| O9 | -0.1302 | 0.2344 | 0.0758 | -0.1302 | 0.2344 | 0.0758 | 3 | 28 | -2 | 0.0 |
| C10 | -0.2327 | 0.3135 | 0.1328 | -0.2327 | 0.3135 | 0.1328 | -5 | -24 | -30 | 0.0 |
| H11 | 0.0686 | -0.3794 | -0.0667 | 0.0686 | -0.3794 | -0.0667 | 49 | -114 | 75 | 0.0 |
| H12 | 0.1988 | -0.2887 | 0.0283 | 0.1988 | -0.2887 | 0.0283 | 21 | -122 | 63 | 0.0 |
| H13 | -0.1008 | -0.0987 | -0.1793 | -0.1008 | -0.0987 | -0.1793 | 137 | -31 | 153 | 0.0 |
| H14 | -0.0677 | -0.2663 | -0.2271 | -0.0677 | -0.2663 | -0.2271 | -144 | 7 | -137 | 0.0 |
| H15 | 0.0160 | -0.1319 | -0.3062 | 0.0160 | -0.1319 | -0.3062 | 168 | -32 | 134 | 0.0 |
| H16 | 0.1950 | 0.0029 | -0.1696 | 0.1950 | 0.0029 | -0.1696 | -62 | -197 | -40 | 0.0 |
| H17 | 0.2152 | -0.0866 | 0.1261 | 0.2152 | -0.0866 | 0.1261 | 2 | -8 | -9 | 0.0 |
| H18 | 0.3090 | 0.0479 | 0.0466 | 0.3090 | 0.0479 | 0.0466 | -10 | 6 | 48 | 0.0 |
| H19 | 0.0939 | 0.1601 | -0.0152 | 0.0939 | 0.1601 | -0.0152 | 0 | -2 | -26 | 0.0 |
| H20 | -0.0445 | -0.0827 | 0.1219 | -0.0445 | -0.0827 | 0.1219 | -1 | 9 | -3 | 0.0 |
| H21 | -0.2207 | 0.0736 | 0.1713 | -0.2207 | 0.0736 | 0.1713 | -2 | -6 | 1 | 0.0 |
| H22 | -0.2229 | 0.4130 | 0.0907 | -0.2229 | 0.4130 | 0.0907 | 1 | 0 | -4 | 0.0 |
| H23 | -0.2222 | 0.3189 | 0.2412 | -0.2222 | 0.3189 | 0.2412 | 0 | 4 | 28 | 0.0 |
| H24 | -0.3313 | 0.2733 | 0.1080 | -0.3313 | 0.2733 | 0.1080 | 6 | 8 | 4 | 0.0 |

Sum of the work: 55.1 kJ/mol. Energy above the relaxed shape: 51.1 kJ/mol

# CS(=O)(=O)c1ncccc1B(O)O

| atom | x (nm) | y (nm) | z (nm) | x0 (nm) | y0 (nm) | z0 (nm) | Fx (kJ/mol/nm) | Fy (kJ/mol/nm) | Fz (kJ/mol/nm) | work (kJ/mol) |
| --- | --- | --- | --- | --- | --- | --- | --- | --- | --- | --- |
| C1 | -0.1434 | 0.0280 | 0.2180 | -0.1434 | 0.0280 | 0.2180 | 28 | -223 | 20 | 0.0 |
| S2 | -0.1984 | 0.0063 | 0.0517 | -0.1984 | 0.0063 | 0.0517 | 1541 | -8369 | 3582 | 0.0 |
| O3 | -0.3028 | -0.0904 | 0.0509 | -0.3028 | -0.0904 | 0.0509 | 107 | -124 | 76 | 0.0 |
| O4 | -0.2221 | 0.1268 | 0.0006 | -0.2242 | 0.1373 | -0.0039 | -1719 | 8885 | -3796 | 57.0 |
| C5 | -0.0533 | -0.0607 | -0.0316 | -0.0533 | -0.0607 | -0.0316 | -132 | -109 | 152 | 0.0 |
| N6 | -0.0712 | -0.1879 | -0.0649 | -0.0712 | -0.1879 | -0.0649 | 116 | -115 | -63 | 0.0 |
| C7 | 0.0283 | -0.2498 | -0.1286 | 0.0283 | -0.2498 | -0.1286 | -37 | 30 | 7 | 0.0 |
| C8 | 0.1485 | -0.1873 | -0.1580 | 0.1485 | -0.1873 | -0.1580 | 35 | -8 | -5 | 0.0 |
| C9 | 0.1657 | -0.0554 | -0.1192 | 0.1657 | -0.0554 | -0.1192 | -33 | 2 | -14 | 0.0 |
| C10 | 0.0629 | 0.0148 | -0.0543 | 0.0629 | 0.0148 | -0.0543 | 59 | 19 | -18 | 0.0 |
| B11 | 0.0964 | 0.1653 | -0.0158 | 0.0964 | 0.1653 | -0.0158 | 146 | -189 | -52 | 0.0 |
| O12 | 0.2300 | 0.1934 | -0.0117 | 0.2300 | 0.1934 | -0.0117 | -73 | 22 | 7 | 0.0 |
| O13 | 0.0089 | 0.2640 | 0.0113 | 0.0089 | 0.2640 | 0.0113 | -324 | 37 | -1 | 0.0 |
| H14 | -0.1148 | -0.0691 | 0.2575 | -0.1148 | -0.0691 | 0.2575 | 13 | 35 | 68 | 0.0 |
| H15 | -0.2289 | 0.0678 | 0.2723 | -0.2289 | 0.0678 | 0.2723 | 1 | -14 | 4 | 0.0 |
| H16 | -0.0607 | 0.0984 | 0.2204 | -0.0607 | 0.0984 | 0.2204 | 19 | 3 | 11 | 0.0 |
| H17 | 0.0103 | -0.3530 | -0.1557 | 0.0103 | -0.3530 | -0.1557 | 3 | -3 | -4 | 0.0 |
| H18 | 0.2271 | -0.2412 | -0.2090 | 0.2271 | -0.2412 | -0.2090 | -5 | 7 | 8 | 0.0 |
| H19 | 0.2588 | -0.0044 | -0.1388 | 0.2588 | -0.0044 | -0.1388 | 27 | 7 | -3 | 0.0 |
| H20 | 0.2448 | 0.2861 | 0.0081 | 0.2448 | 0.2861 | 0.0081 | 12 | 8 | 3 | 0.0 |
| H21 | -0.0841 | 0.2376 | 0.0008 | -0.0841 | 0.2376 | 0.0008 | 220 | 98 | 18 | 0.0 |

Sum of the work: 57.0 kJ/mol. Energy above the relaxed shape: 49.9 kJ/mol

# C=C[C@@H](CN)S/C=C\c1ccc(OC)cc1

| atom | x (nm) | y (nm) | z (nm) | x0 (nm) | y0 (nm) | z0 (nm) | Fx (kJ/mol/nm) | Fy (kJ/mol/nm) | Fz (kJ/mol/nm) | work (kJ/mol) |
| --- | --- | --- | --- | --- | --- | --- | --- | --- | --- | --- |
| C1 | 0.4593 | -0.0126 | 0.2129 | 0.4593 | -0.0126 | 0.2129 | 5908 | 6996 | 978 | 0.0 |
| C2 | 0.3573 | -0.0771 | 0.2140 | 0.3653 | -0.1065 | 0.2028 | -2072 | -12890 | -3713 | 202.0 |
| C3 | 0.2206 | -0.0891 | 0.2367 | 0.2206 | -0.0891 | 0.2367 | -2863 | 2068 | 1129 | 0.0 |
| C4 | 0.1850 | 0.0424 | 0.3040 | 0.1850 | 0.0424 | 0.3040 | -1253 | 193 | 348 | 0.0 |
| N5 | 0.0466 | 0.0391 | 0.3494 | 0.0466 | 0.0391 | 0.3494 | -39 | 213 | 138 | 0.0 |
| S6 | 0.1171 | -0.1181 | 0.0881 | 0.1171 | -0.1181 | 0.0881 | 297 | 13 | 33 | 0.0 |
| C7 | 0.1741 | 0.0125 | -0.0131 | 0.1741 | 0.0125 | -0.0131 | -32 | 27 | -30 | 0.0 |
| C8 | 0.1052 | 0.0753 | -0.1100 | 0.1052 | 0.0753 | -0.1100 | 3 | -9 | 21 | 0.0 |
| C9 | -0.0326 | 0.0539 | -0.1539 | -0.0326 | 0.0539 | -0.1539 | -10 | -15 | 6 | 0.0 |
| C10 | -0.1010 | -0.0669 | -0.1402 | -0.1010 | -0.0669 | -0.1402 | 26 | 16 | 11 | 0.0 |
| C11 | -0.2333 | -0.0809 | -0.1817 | -0.2333 | -0.0809 | -0.1817 | 3 | 23 | -4 | 0.0 |
| C12 | -0.2995 | 0.0273 | -0.2388 | -0.2995 | 0.0273 | -0.2388 | -33 | -20 | -2 | 0.0 |
| O13 | -0.4283 | 0.0245 | -0.2823 | -0.4283 | 0.0245 | -0.2823 | 13 | -3 | 18 | 0.0 |
| C14 | -0.4993 | -0.0964 | -0.2641 | -0.4993 | -0.0964 | -0.2641 | 18 | -15 | -36 | 0.0 |
| C15 | -0.2323 | 0.1486 | -0.2554 | -0.2323 | 0.1486 | -0.2554 | 15 | -2 | 0 | 0.0 |
| C16 | -0.1011 | 0.1607 | -0.2142 | -0.1011 | 0.1607 | -0.2142 | 10 | 24 | -3 | 0.0 |
| H17 | 0.4377 | 0.0869 | 0.2492 | 0.4377 | 0.0869 | 0.2492 | 890 | 931 | 100 | 0.0 |
| H18 | 0.5616 | -0.0340 | 0.1858 | 0.5616 | -0.0340 | 0.1858 | -324 | -368 | -45 | 0.0 |
| H19 | 0.3919 | -0.2046 | 0.1651 | 0.3919 | -0.2046 | 0.1651 | -893 | 2915 | 1124 | 0.0 |
| H20 | 0.1886 | -0.1704 | 0.3022 | 0.1886 | -0.1704 | 0.3022 | 438 | -28 | -58 | 0.0 |
| H21 | 0.2493 | 0.0543 | 0.3915 | 0.2493 | 0.0543 | 0.3915 | -12 | -21 | 7 | 0.0 |
| H22 | 0.2071 | 0.1250 | 0.2353 | 0.2071 | 0.1250 | 0.2353 | 7 | -18 | -25 | 0.0 |
| H23 | -0.0148 | 0.0291 | 0.2695 | -0.0148 | 0.0291 | 0.2695 | 0 | 8 | -13 | 0.0 |
| H24 | 0.0226 | 0.1262 | 0.3947 | 0.0226 | 0.1262 | 0.3947 | -64 | -10 | 17 | 0.0 |
| H25 | 0.2767 | 0.0420 | 0.0059 | 0.2767 | 0.0420 | 0.0059 | -19 | -12 | -20 | 0.0 |
| H26 | 0.1581 | 0.1548 | -0.1613 | 0.1581 | 0.1548 | -0.1613 | 13 | 3 | 0 | 0.0 |
| H27 | -0.0507 | -0.1534 | -0.0995 | -0.0507 | -0.1534 | -0.0995 | 2 | -12 | -3 | 0.0 |
| H28 | -0.2820 | -0.1764 | -0.1698 | -0.2820 | -0.1764 | -0.1698 | -14 | -16 | 1 | 0.0 |
| H29 | -0.5992 | -0.0786 | -0.3025 | -0.5992 | -0.0786 | -0.3025 | 0 | 5 | 1 | 0.0 |
| H30 | -0.4530 | -0.1782 | -0.3197 | -0.4530 | -0.1782 | -0.3197 | -8 | 15 | 8 | 0.0 |
| H31 | -0.5050 | -0.1232 | -0.1585 | -0.5050 | -0.1232 | -0.1585 | -3 | -2 | 18 | 0.0 |
| H32 | -0.2849 | 0.2313 | -0.3008 | -0.2849 | 0.2313 | -0.3008 | 1 | 0 | -2 | 0.0 |
| H33 | -0.0499 | 0.2551 | -0.2276 | -0.0499 | 0.2551 | -0.2276 | -3 | -9 | -3 | 0.0 |

Sum of the work: 202.0 kJ/mol. Energy above the relaxed shape: 245.6 kJ/mol

# CP(C)CC(=O)Cc1ccc(C(F)(F)F)cc1

| atom | x (nm) | y (nm) | z (nm) | x0 (nm) | y0 (nm) | z0 (nm) | Fx (kJ/mol/nm) | Fy (kJ/mol/nm) | Fz (kJ/mol/nm) | work (kJ/mol) |
| --- | --- | --- | --- | --- | --- | --- | --- | --- | --- | --- |
| C1 | -0.0902 | 0.0380 | 0.3541 | -0.0924 | 0.0362 | 0.3527 | -1038 | -2572 | -1752 | 4.7 |
| P2 | -0.0101 | -0.0958 | 0.2458 | -0.0142 | -0.0950 | 0.2512 | -2662 | 612 | 728 | 7.7 |
| C3 | 0.1014 | -0.1576 | 0.3659 | 0.1073 | -0.1598 | 0.3723 | 3475 | -1037 | 1435 | 16.0 |
| C4 | 0.0940 | 0.0134 | 0.1526 | 0.0998 | 0.0136 | 0.1523 | 2582 | -227 | -162 | 7.5 |
| C5 | 0.1872 | -0.0739 | 0.0644 | 0.1923 | -0.0693 | 0.0675 | -1077 | 2834 | 1234 | 5.7 |
| O6 | 0.3020 | -0.0826 | 0.0887 | 0.3101 | -0.0804 | 0.0940 | 3662 | -67 | 1627 | 19.1 |
| C7 | 0.1419 | -0.1419 | -0.0491 | 0.1315 | -0.1452 | -0.0499 | -7240 | -1376 | -1086 | 40.4 |
| C8 | 0.0492 | -0.0628 | -0.1469 | 0.0426 | -0.0600 | -0.1363 | -964 | 350 | 2461 | 16.7 |
| C9 | 0.1047 | 0.0373 | -0.2298 | 0.0993 | 0.0328 | -0.2239 | -2583 | -1227 | 464 | 11.1 |
| C10 | 0.0127 | 0.1137 | -0.3022 | 0.0192 | 0.1153 | -0.3012 | 3128 | 1300 | -1038 | 10.7 |
| C11 | -0.1230 | 0.1094 | -0.2897 | -0.1194 | 0.1054 | -0.2917 | -421 | -1134 | 907 | 0.6 |
| C12 | -0.2032 | 0.1960 | -0.3783 | -0.2038 | 0.1944 | -0.3778 | 240 | -174 | 1571 | 0.5 |
| F13 | -0.1762 | 0.3230 | -0.3620 | -0.1676 | 0.3229 | -0.3663 | 1258 | 1765 | -239 | 5.8 |
| F14 | -0.3286 | 0.1888 | -0.3473 | -0.3336 | 0.1867 | -0.3471 | -2702 | -796 | 234 | 7.6 |
| F15 | -0.1880 | 0.1635 | -0.5025 | -0.1921 | 0.1629 | -0.5077 | 264 | -245 | -2094 | 5.0 |
| C16 | -0.1832 | 0.0200 | -0.2009 | -0.1773 | 0.0134 | -0.2054 | 4423 | -1505 | 1080 | 15.6 |
| C17 | -0.0928 | -0.0683 | -0.1210 | -0.0961 | -0.0688 | -0.1279 | -686 | 1752 | -2865 | 10.6 |
| H18 | -0.1512 | -0.0107 | 0.4278 | -0.1530 | -0.0103 | 0.4304 | -288 | -190 | 405 | 0.7 |
| H19 | -0.0167 | 0.0935 | 0.3985 | -0.0183 | 0.1010 | 0.3995 | 1730 | 1542 | 1020 | 4.9 |
| H20 | -0.1539 | 0.0934 | 0.2888 | -0.1583 | 0.0964 | 0.2901 | -370 | 663 | -248 | 1.6 |
| H21 | 0.0563 | -0.2126 | 0.4493 | 0.0544 | -0.2160 | 0.4493 | -313 | -289 | -598 | 0.8 |
| H22 | 0.1825 | -0.2250 | 0.3159 | 0.1764 | -0.2277 | 0.3225 | -1396 | 969 | 899 | 5.9 |
| H23 | 0.1596 | -0.0801 | 0.4242 | 0.1646 | -0.0797 | 0.4192 | -429 | -324 | -936 | 1.2 |
| H24 | 0.0349 | 0.0762 | 0.0895 | 0.0362 | 0.0757 | 0.0889 | -425 | 500 | -298 | -0.3 |
| H25 | 0.1648 | 0.0709 | 0.2192 | 0.1594 | 0.0766 | 0.2183 | -836 | -337 | -696 | 1.6 |
| H26 | 0.2125 | -0.1872 | -0.1036 | 0.2143 | -0.1869 | -0.1069 | 2830 | -1678 | -1437 | 4.7 |
| H27 | 0.0684 | -0.2217 | 0.0002 | 0.0736 | -0.2279 | -0.0081 | 1406 | 1005 | -1182 | 5.4 |
| H28 | 0.2101 | 0.0461 | -0.2349 | 0.2071 | 0.0405 | -0.2313 | 680 | 253 | -349 | -2.4 |
| H29 | 0.0607 | 0.1851 | -0.3743 | 0.0636 | 0.1870 | -0.3688 | -801 | -507 | 642 | 0.1 |
| H30 | -0.2846 | 0.0048 | -0.1981 | -0.2848 | 0.0060 | -0.1984 | -2085 | -52 | 288 | 0.1 |
| H31 | -0.1435 | -0.1419 | -0.0581 | -0.1409 | -0.1399 | -0.0597 | 640 | 193 | -13 | 1.0 |

Sum of the work: 210.6 kJ/mol. Energy above the relaxed shape: 207.4 kJ/mol